Computed conformers (gas phase, atoms numbered as in the SMILES, hydrogens last, from a machine-learned potential, ±0.1 kcal/mol)

C=CCOC/C=C/C1CCC1:

conformer	shape	ΔE (kcal/mol)
1	C1-C2-C3-O4 -127°; C2-C3-O4-C5 -179°; C3-O4-C5-C6 69°; O4-C5-C6-C7 -122°; C6-C7-C8-C9 128°	0.00
2	C1-C2-C3-O4 1°; C2-C3-O4-C5 -179°; C3-O4-C5-C6 -175°; O4-C5-C6-C7 -123°; C6-C7-C8-C9 -128°	0.03
3	C1-C2-C3-O4 6°; C2-C3-O4-C5 84°; C3-O4-C5-C6 81°; O4-C5-C6-C7 8°; C6-C7-C8-C9 -128°	0.61
4	C1-C2-C3-O4 1°; C2-C3-O4-C5 -177°; C3-O4-C5-C6 71°; O4-C5-C6-C7 -122°; C6-C7-C8-C9 -53°	1.59
5	C1-C2-C3-O4 0°; C2-C3-O4-C5 180°; C3-O4-C5-C6 -176°; O4-C5-C6-C7 -122°; C6-C7-C8-C9 48°	1.94

C=CCOC/C=C\C1CCC1:

conformer	shape	ΔE (kcal/mol)
1	C1-C2-C3-O4 1°; C2-C3-O4-C5 -177°; C3-O4-C5-C6 73°; O4-C5-C6-C7 -119°; C6-C7-C8-C9 131°	0.00
2	C1-C2-C3-O4 127°; C2-C3-O4-C5 174°; C3-O4-C5-C6 71°; O4-C5-C6-C7 -108°; C6-C7-C8-C9 120°	0.22
3	C1-C2-C3-O4 -1°; C2-C3-O4-C5 178°; C3-O4-C5-C6 65°; O4-C5-C6-C7 49°; C6-C7-C8-C9 -106°	0.33
4	C1-C2-C3-O4 126°; C2-C3-O4-C5 -69°; C3-O4-C5-C6 -176°; O4-C5-C6-C7 -131°; C6-C7-C8-C9 -124°	0.35
5	C1-C2-C3-O4 0°; C2-C3-O4-C5 178°; C3-O4-C5-C6 -178°; O4-C5-C6-C7 -135°; C6-C7-C8-C9 134°	0.47

C=CCOC/C=C/C=O:

conformer	shape	ΔE (kcal/mol)
1	C1-C2-C3-O4 124°; C2-C3-O4-C5 -70°; C3-O4-C5-C6 179°; O4-C5-C6-C7 0°; C6-C7-C8-O9 -180°	0.00
2	C1-C2-C3-O4 125°; C2-C3-O4-C5 179°; C3-O4-C5-C6 -180°; O4-C5-C6-C7 0°; C6-C7-C8-O9 180°	0.46
3	C1-C2-C3-O4 6°; C2-C3-O4-C5 83°; C3-O4-C5-C6 85°; O4-C5-C6-C7 4°; C6-C7-C8-O9 179°	0.82
4	C1-C2-C3-O4 -122°; C2-C3-O4-C5 72°; C3-O4-C5-C6 -175°; O4-C5-C6-C7 -134°; C6-C7-C8-O9 179°	0.85
5	C1-C2-C3-O4 -1°; C2-C3-O4-C5 -178°; C3-O4-C5-C6 -177°; O4-C5-C6-C7 -133°; C6-C7-C8-O9 179°	1.07

C=CCOC/C=C/CC#N:

conformer	shape	ΔE (kcal/mol)
1	C1-C2-C3-O4 -125°; C2-C3-O4-C5 70°; C3-O4-C5-C6 -180°; O4-C5-C6-C7 0°; C6-C7-C8-C9 0°	0.00
2	C1-C2-C3-O4 -126°; C2-C3-O4-C5 -177°; C3-O4-C5-C6 180°; O4-C5-C6-C7 0°; C6-C7-C8-C9 0°	0.27
3	C1-C2-C3-O4 -7°; C2-C3-O4-C5 -82°; C3-O4-C5-C6 172°; O4-C5-C6-C7 -3°; C6-C7-C8-C9 -1°	0.32
4	C1-C2-C3-O4 -128°; C2-C3-O4-C5 174°; C3-O4-C5-C6 -83°; O4-C5-C6-C7 -8°; C6-C7-C8-C9 0°	0.93
5	C1-C2-C3-O4 0°; C2-C3-O4-C5 -179°; C3-O4-C5-C6 -179°; O4-C5-C6-C7 2°; C6-C7-C8-C9 -120°	1.26

C=CCOC/C=C\CC#N:

conformer	shape	ΔE (kcal/mol)
1	C1-C2-C3-O4 -131°; C2-C3-O4-C5 68°; C3-O4-C5-C6 73°; O4-C5-C6-C7 -119°; C6-C7-C8-C9 124°	0.00
2	C1-C2-C3-O4 -123°; C2-C3-O4-C5 -179°; C3-O4-C5-C6 72°; O4-C5-C6-C7 43°; C6-C7-C8-C9 -102°	1.20
3	C1-C2-C3-O4 6°; C2-C3-O4-C5 82°; C3-O4-C5-C6 78°; O4-C5-C6-C7 27°; C6-C7-C8-C9 -102°	1.57
4	C1-C2-C3-O4 -122°; C2-C3-O4-C5 -176°; C3-O4-C5-C6 -179°; O4-C5-C6-C7 5°; C6-C7-C8-C9 130°	1.77
5	C1-C2-C3-O4 124°; C2-C3-O4-C5 175°; C3-O4-C5-C6 -174°; O4-C5-C6-C7 -3°; C6-C7-C8-C9 92°	1.80

C=CCOC/C=C/CCl:

conformer	shape	ΔE (kcal/mol)
1	C1-C2-C3-O4 125°; C2-C3-O4-C5 -72°; C3-O4-C5-C6 176°; O4-C5-C6-C7 -2°; C6-C7-C8-Cl9 117°	0.00
2	C1-C2-C3-O4 -1°; C2-C3-O4-C5 -180°; C3-O4-C5-C6 71°; O4-C5-C6-C7 -124°; C6-C7-C8-Cl9 -118°	0.02
3	C1-C2-C3-O4 -124°; C2-C3-O4-C5 72°; C3-O4-C5-C6 -179°; O4-C5-C6-C7 1°; C6-C7-C8-Cl9 119°	0.02
4	C1-C2-C3-O4 1°; C2-C3-O4-C5 -180°; C3-O4-C5-C6 178°; O4-C5-C6-C7 123°; C6-C7-C8-Cl9 -118°	0.32
5	C1-C2-C3-O4 -8°; C2-C3-O4-C5 -82°; C3-O4-C5-C6 174°; O4-C5-C6-C7 -2°; C6-C7-C8-Cl9 -117°	0.34